Bond lengths and angles, calculated (isolated molecules, atoms numbered as in the SMILES, hydrogens last):

**CC(C)[C@H]1CC(=O)N(c2ccccc2)C1**

bond: length (Å)
C1-C2: 1.524
C2-C3: 1.523
C2-C4: 1.524
C4-C5: 1.524
C5-C6: 1.515
C6=O7: 1.212
C6-N8: 1.380
N8-C9: 1.408
C9:C10: 1.398
C10:C11: 1.390
C11:C12: 1.388
C12:C13: 1.391
C13:C14: 1.388
N8-C15: 1.457
C15-C4: 1.531
C14:C9: 1.400

angle: value (degrees)
C1-C2-C3: 110.4
C1-C2-C4: 111.2
C3-C2-C4: 110.9
C2-C4-C5: 115.1
C2-C4-C15: 113.6
C5-C4-C15: 102.7
C4-C5-C6: 104.9
C5-C6-O7: 125.8
C5-C6-N8: 107.5
O7-C6-N8: 126.7
C6-N8-C9: 126.1
C6-N8-C15: 112.1
C9-N8-C15: 121.2
N8-C9-C10: 119.1

**C[C@]1([N+](=O)[O-])CCC[C@H](OC(=O)c2nn[nH]n2)C1**

bond: length (Å)
C1-C2: 1.522
C2-N3: 1.534
N3=O4: 1.221
N3-O5: 1.221
C2-C6: 1.524
C6-C7: 1.524
C7-C8: 1.526
C8-C9: 1.517
C9-O10: 1.445
O10-C11: 1.332
C11=O12: 1.201
C11-C13: 1.486
C13:N14: 1.355
N14:N15: 1.305
N15:N16: 1.324
N16:N17: 1.315
C9-C18: 1.517
C18-C2: 1.523
N17:C13: 1.327

angle: value (degrees)
C1-C2-N3: 104.7
C1-C2-C6: 112.0
C1-C2-C18: 111.3
N3-C2-C6: 108.2
N3-C2-C18: 109.3
C6-C2-C18: 111.1
C2-N3-O4: 117.1
C2-N3-O5: 118.2
O4-N3-O5: 124.6
C2-C6-C7: 112.2
C6-C7-C8: 111.1
C7-C8-C9: 109.9
C8-C9-O10: 110.4
C8-C9-C18: 111.9